Torsional profiles of C=CC1C=CC=CC=C1 (computed, gas phase, the rest relaxed at each angle, atoms numbered as in the SMILES, hydrogens last, machine-learned potential, ±0.1 kcal/mol)

{"c1_c2_c3_c4_angle_degrees": -165, "torsional_energy_kcal_per_mol": 1.7}
{"c1_c2_c3_c4_angle_degrees": -150, "torsional_energy_kcal_per_mol": 0.9}
{"c1_c2_c3_c4_angle_degrees": -135, "torsional_energy_kcal_per_mol": 0.3}
{"c1_c2_c3_c4_angle_degrees": -120, "torsional_energy_kcal_per_mol": 0.0}
{"c1_c2_c3_c4_angle_degrees": -105, "torsional_energy_kcal_per_mol": 0.2}
{"c1_c2_c3_c4_angle_degrees": -90, "torsional_energy_kcal_per_mol": 1.0}
{"c1_c2_c3_c4_angle_degrees": -75, "torsional_energy_kcal_per_mol": 1.8}
{"c1_c2_c3_c4_angle_degrees": -60, "torsional_energy_kcal_per_mol": 2.2}
{"c1_c2_c3_c4_angle_degrees": -45, "torsional_energy_kcal_per_mol": 1.8}
{"c1_c2_c3_c4_angle_degrees": -30, "torsional_energy_kcal_per_mol": 1.1}
{"c1_c2_c3_c4_angle_degrees": -15, "torsional_energy_kcal_per_mol": 0.5}
{"c1_c2_c3_c4_angle_degrees": 0, "torsional_energy_kcal_per_mol": 0.3}
{"c1_c2_c3_c4_angle_degrees": 15, "torsional_energy_kcal_per_mol": 0.5}
{"c1_c2_c3_c4_angle_degrees": 30, "torsional_energy_kcal_per_mol": 1.1}
{"c1_c2_c3_c4_angle_degrees": 45, "torsional_energy_kcal_per_mol": 1.8}
{"c1_c2_c3_c4_angle_degrees": 60, "torsional_energy_kcal_per_mol": 2.2}
{"c1_c2_c3_c4_angle_degrees": 75, "torsional_energy_kcal_per_mol": 1.8}
{"c1_c2_c3_c4_angle_degrees": 90, "torsional_energy_kcal_per_mol": 1.0}
{"c1_c2_c3_c4_angle_degrees": 105, "torsional_energy_kcal_per_mol": 0.2}
{"c1_c2_c3_c4_angle_degrees": 120, "torsional_energy_kcal_per_mol": 0.0}
{"c1_c2_c3_c4_angle_degrees": 135, "torsional_energy_kcal_per_mol": 0.3}
{"c1_c2_c3_c4_angle_degrees": 150, "torsional_energy_kcal_per_mol": 0.9}
{"c1_c2_c3_c4_angle_degrees": 165, "torsional_energy_kcal_per_mol": 1.7}
{"c1_c2_c3_c4_angle_degrees": 180, "torsional_energy_kcal_per_mol": 2.1}